# Calculated reaction enthalpies from bond strengths (gas phase, 298.15 K, bond dissociation enthalpies in kcal/mol, ±0.5 kcal/mol)

Fc1ncccc1-c1ccccc1 + [H][H] → c1ccc(-c2cccnc2)cc1 + F; broken C-F in Fc1ncccc1-c1ccccc1 124.5, H-H in [H][H] 104.1; formed C-H in c1ccc(-c2cccnc2)cc1 106.6, F-H in F 136.3; ΔH 228.6 - 242.9 = -14.3 kcal/mol

N#Cc1cccnc1C=O + BrBr → N#Cc1cccnc1Br + O=CBr; broken C-C in N#Cc1cccnc1C=O 91.3, Br-Br in BrBr 46.0; formed C-Br in N#Cc1cccnc1Br 76.8, C-Br in O=CBr 67.7; ΔH 137.3 - 144.5 = -7.2 kcal/mol

N#Cc1cccnc1CN + ClCl → N#Cc1cc(Cl)cnc1CN + Cl; broken C-H in N#Cc1cccnc1CN 114.3, Cl-Cl in ClCl 57.8; formed C-Cl in N#Cc1cc(Cl)cnc1CN 96.3, H-Cl in Cl 103.0; ΔH 172.1 - 199.3 = -27.2 kcal/mol

N#Cc1cccnc1S + [H][H] → Sc1ccccn1 + C#N; broken C-C in N#Cc1cccnc1S 132.7, H-H in [H][H] 104.1; formed C-H in Sc1ccccn1 113.5, C-H in C#N 126.3; ΔH 236.8 - 239.8 = -3.0 kcal/mol